Heats of reaction, computed (isolated molecules, 298.15 K, from a machine-learned potential, ±3 kJ/mol)

| reaction | type | heat of reaction (kJ/mol) |
| --- | --- | --- |
| C#CCCC(CO)S(C)(=O)=O -> C#CCCC(=C)S(C)(=O)=O + water, O | loss of water | 47 |